Heats of reaction (computed, gas phase, 298.15 K, ±1.8 to 5 kJ/mol)

reaction: heat of reaction (kJ/mol) | ΔG (kJ/mol) | log10 K
- CC(C)CNc1cccc(C(C)C)c1 + ClCl -> CC(C)c1cccc(NC(Cl)C(C)C)c1 + Cl: -143.4 | -140.7 | 24.7
- CC(C)CNc1cccc(C(C)C)c1 + ClCl -> CC(C)CNc1cccc(C(C)CCl)c1 + Cl: -121.0 | -119.5 | 20.9
- CC(=O)NC1CCCC(OS(=O)(=O)O)C1 + C -> CC + O=CNC1CCCC(OS(=O)(=O)O)C1: 58.5 | 57.4 | -10.1
- CC(=O)NC1CCCC(OS(=O)(=O)O)C1 + O -> CC(=O)O + NC1CCCC(OS(=O)(=O)O)C1: 53.6 | 39.6 | -6.9
- CC=CC(=O)CC(C)C + C -> CC(C)CC=O + CC=CC: 45.2 | 37.5 | -6.6
- CC=CC(=O)CC(C)C + NO -> CC=CC(CC(C)C)=NO + O: -48.5 | -40.5 | 7.1
- CC(C)(C)C1CC(CN)OC1=O + ClCl -> CC(C)(CCl)C1CC(CN)OC1=O + Cl: -121.2 | -118.6 | 20.8
- CC(C)(C)C1CC(CN)OC1=O + C -> CC(C)C + CC1CC(CN)OC1=O: 17.9 | 7.3 | -1.3
- NS(=O)(=O)C(=CNC(=O)Nc1cnccn1)c1c[nH]nn1 + ClCl -> NS(=O)(=O)C(=CNC(=O)Nc1cnccn1)c1nn[nH]c1Cl + Cl: -84.2 | -81.0 | 14.2
- NS(=O)(=O)C(=CNC(=O)Nc1cnccn1)c1c[nH]nn1 + C=CC=C -> NS(=O)(=O)C1(c2c[nH]nn2)CC=CCC1NC(=O)Nc1cnccn1: -147.0 | -81.9 | 14.4
- C=CC1CO1 + Cl -> CC(Cl)C1CO1: -70.7 | -26.5 | 4.6
- C=CC1CO1 + Cl -> ClCCC1CO1: -61.1 | -17.5 | 3.1
- CCc1cccc(NCC=O)c1 + OO -> CCc1cccc(NCC(=O)O)c1 + O: -368.1 | -362.3 | 63.5
- CCc1cccc(NCC=O)c1 + NO -> CCc1cccc(NCC=NO)c1 + O: -48.8 | -41.7 | 7.3
- CC(=O)NCC=C=O + ClCl -> O=C=CCNC(=O)CCl + Cl: -112.2 | -107.2 | 18.8
- CC(=O)NCC=C=O + C -> CC + O=C=CCNC=O: 37.8 | 36.9 | -6.5
- CCCNC(=O)C(N)CN + ClCl -> NCC(N)C(=O)NCCCCl + Cl: -114.6 | -110.1 | 19.3
- CCCNC(=O)C(N)CN + O -> CCCN + NCC(N)C(=O)O: 37.8 | 30.7 | -5.4
- CS(=O)(=O)C1C=CC1 + ClCl -> CS(=O)(=O)C1C=CC1Cl + Cl: -123.8 | -122.5 | 21.5
- CS(=O)(=O)C1C=CC1 + ClCl -> CS(=O)(=O)C1(Cl)C=CC1 + Cl: -116.8 | -113.9 | 20.0
- Cn1ncnc1C(N)=O + O[N+](=O)[O-] -> Cn1nc([N+](=O)[O-])nc1C(N)=O + O: -91.6 | -86.0 | 15.1
- Cn1ncnc1C(N)=O + ClCl -> NC(=O)c1ncnn1CCl + Cl: -108.4 | -104.0 | 18.2
- CC([SiH3])C(=O)O + C -> CC + O=C(O)C[SiH3]: 12.6 | 9.5 | -1.7
- CC([SiH3])C(=O)O + ClCl -> CC([SiH3])(Cl)C(=O)O + Cl: -103.1 | -98.3 | 17.2